Calculated geometry and vibrations of FC(F)CC[C@@H](Br)c1ccncc1, C9H10BrF2N (isolated molecules, Å, at the energy minimum)

Frequencies (harmonic, cm-1): 23, 36, 59, 65, 114, 130, 172, 226, 253, 292, 380, 382, 404, 517, 543, 599, 622, 679, 720, 758, 791, 835, 856, 881, 920, 977, 980, 1004, 1008, 1056, 1090, 1093, 1103, 1121, 1172, 1192, 1212, 1241, 1256, 1272, 1290, 1334, 1354, 1388, 1405, 1420, 1428, 1448, 1479, 1492, 1532, 1612, 1646, 3046, 3056, 3095, 3104, 3108, 3120, 3172, 3176, 3191, 3199
Zero-point energy: 467.3 kJ/mol
Entropy at 298.15 K (vibrations below 60 cm^-1 counted as 60): 479.4 J/(mol K)
Rotational constants (GHz): 0.727, 0.336, 0.262

23
FC(F)CC[C@@H](Br)c1ccncc1 C9H10BrF2N
C 2.48 0.33 0.59
H 4.50 -0.46 0.87
C -1.59 -0.09 -1.41
F 3.63 -1.25 -0.73
C -2.36 0.39 0.79
C -3.60 -0.11 0.41
C -2.85 -0.57 -1.69
C 0.03 0.91 0.26
Br 0.46 2.51 -0.80
H -2.22 0.77 1.80
F 3.13 -1.82 1.32
C 3.51 -0.77 0.54
H 2.42 0.67 1.63
H 2.85 1.16 -0.00
N -3.86 -0.59 -0.81
H 0.01 1.28 1.28
H 0.80 -1.02 0.66
H -3.08 -0.96 -2.67
C 1.12 -0.14 0.09
H -0.82 -0.08 -2.17
H -4.42 -0.13 1.12
C -1.32 0.41 -0.13
H 1.19 -0.43 -0.95